Computed enthalpies of isomers (isolated molecules, 298.15 K)

C9H20N2 (±0.02 eV)

isomer: relative enthalpy (eV)
CC(C)(C)[C@H]1CCN(CN)C1: 0.000
CC[C@H]1CNCC[C@@H]1N(C)C: 0.428
CC(C)(C)N1CC[C@H](CN)C1: 0.121
C[C@H]1CC[C@@H](CN)[C@@H]1N(C)C: 0.323
CC(C)[C@H]1CCN(N(C)C)C1: 1.234
CC(C)N1CC[C@H](N(C)C)C1: 0.577

C10H16Si (±0.009 eV)

C=C(/C=C/C#CC)[Si](C)(C)C: 0.000
C=C(/C=C\C#CC)[Si](C)(C)C: 0.069

C11H14BNO4 (±0.03 eV)

O=[N+]([O-])c1ccc([C@H]2CC[C@@H](B(O)O)C2)cc1: 2.360
C=C[C@H](OC(=O)Cc1ccc(N)cc1)B(O)O: 0.000

C7H13ClS (±0.008 eV)

CS[C@@H]1CC[C@@H](Cl)CC1: 0.000
CS[C@@H]1CC[C@H](Cl)CC1: 0.015

C14H24ClN3Si (±0.013 eV)

CCC[Si@](C)(CCl)c1nccnc1C[C@@H]1CCCN1: 0.060
CCC[Si@](C)(CCl)c1nccnc1C[C@H]1CCCN1: 0.000

C4H11NO3S (±0.018 eV)

C[C@H](CN)OS(C)(=O)=O: 0.000
CS(=O)(=O)C[C@H](O)CN: 0.146
CS(=O)(=O)OCCCN: 0.151
CS(=O)(=O)C[C@H](N)CO: 0.255
CS(=O)(=O)[C@H](CN)CO: 0.284

C7H11F2N5O (±0.011 eV)

NCN(c1cnc(F)[nH]1)[C@H](F)C/C=N/O: 0.058
NCN(c1cnc(F)[nH]1)[C@H](F)C/C=N\O: 0.000

C3H6N2O4S (±0.009 eV)

CS(=O)(=O)C/N=C\[N+](=O)[O-]: 0.075
CS(=O)(=O)C/N=C/[N+](=O)[O-]: 0.000